Interaction energies, calculated (gas phase, molecules kept rigid in the shapes that they have in contact, zero with the same shapes far apart, ±0.4 kJ/mol)

FC(F)N1CC1 and N#Cc1ccccc1, C···N:

distance (Å): interaction energy (kJ/mol)
- 2.93: -14.3
- 3.13: -22.8
- 3.33: -24.7
- 3.53: -23.6
- 3.73: -21.1
- 4.03: -17.0
- 4.33: -13.3
- 4.83: -8.7
- 5.33: -5.9
- 6.33: -2.9
- 7.33: -1.7
- 9.33: -0.7

CSCCC=O and S, O···S:

- 3.12: -9.8
- 3.32: -16.2
- 3.52: -17.6
- 3.72: -16.8
- 3.92: -15.1
- 4.22: -12.2
- 4.52: -9.7
- 5.02: -6.6
- 5.52: -4.5
- 6.52: -2.0
- 7.52: -0.9
- 9.52: -0.2

NC[C@@H](N)O and c1cnc[nH]1, H···N:

- 1.50: -13.9
- 1.70: -35.6
- 1.90: -40.2
- 2.10: -37.7
- 2.30: -32.6
- 2.60: -24.6
- 2.90: -17.9
- 3.40: -10.4
- 3.90: -6.1
- 4.90: -2.5
- 5.90: -1.1
- 7.90: -0.4

CN and c1ccccc1, C···C:

- 3.28: -6.3
- 3.48: -11.9
- 3.68: -13.2
- 3.88: -12.4
- 4.08: -10.9
- 4.38: -8.4
- 4.68: -6.3
- 5.18: -3.9
- 5.68: -2.4
- 6.68: -1.1
- 7.68: -0.6
- 9.68: -0.2

C[C@@H](F)C(=O)O and c1cc[nH]c1, H···C:

- 1.82: -20.7
- 2.02: -33.9
- 2.22: -37.0
- 2.42: -35.2
- 2.62: -31.5
- 2.92: -25.2
- 3.22: -19.6
- 3.72: -12.8
- 4.22: -8.5
- 5.22: -4.1
- 6.22: -2.1
- 8.22: -0.8

[F-] and O, F···H:

- 1.00: -34.0
- 1.20: -116.2
- 1.40: -131.8
- 1.60: -124.2
- 1.80: -109.4
- 2.10: -86.7
- 2.40: -68.0
- 2.90: -46.6
- 3.40: -33.4
- 4.40: -19.2
- 5.40: -12.3
- 7.40: -6.4